## Reaction thermochemistry (computed, isolated molecules, 298.15 K, ±3 kJ/mol)

reaction                                                         type                                              reaction enthalpy (kJ/mol)
NC(=O)C(=Cc1cccnn1)C1CCCO1 + Cl → NC(=O)C(C1CCCO1)C(Cl)c1cccnn1  addition of hydrogen chloride to the C=C bond     -48
CC(C=O)C1CC1 + [H][H] → CCCC(C)C=O                               opening of the three-membered ring with hydrogen  -149
CN(C)c1cccnc1C(F)(F)F + ClCl → CN(C)c1c(Cl)ccnc1C(F)(F)F + Cl    chlorination of the aromatic ring                 -114
CC(=O)NC1CCCCC1C(C)(C)C + O → CC(=O)O + CC(C)(C)C1CCCCC1N        hydrolysis of the C(=O)-N bond                    29